Conformers (computed, gas phase, atoms numbered as in the SMILES, hydrogens last, ±0.1 kcal/mol)

C=C(C)/C=N/OC(=O)CF

conformer  shape                                                                      relative energy (kcal/mol)
1          C1-C2-C4-N5 180°; C4-N5-O6-C7 -180°; N5-O6-C7-O8 180°; O6-C7-C9-F10 -180°  0.00
2          C1-C2-C4-N5 -180°; C4-N5-O6-C7 180°; N5-O6-C7-O8 0°; O6-C7-C9-F10 0°       0.57
3          C1-C2-C4-N5 179°; C4-N5-O6-C7 -180°; N5-O6-C7-O8 0°; O6-C7-C9-F10 180°     0.77
4          C1-C2-C4-N5 179°; C4-N5-O6-C7 -174°; N5-O6-C7-O8 -169°; O6-C7-C9-F10 59°   2.27
5          C1-C2-C4-N5 0°; C4-N5-O6-C7 -180°; N5-O6-C7-O8 180°; O6-C7-C9-F10 180°     4.08

18
C=C(C)/C=N/OC(=O)CF conformer 1, 0.00 kcal/mol
C 3.0270 0.4158 -0.7519
C 1.8328 0.3460 -0.1481
C 1.6055 0.7354 1.2793
C 0.6983 -0.1344 -0.9263
N -0.4554 -0.2170 -0.3814
O -1.3822 -0.7035 -1.3321
C -2.6455 -0.8142 -0.8199
O -3.5181 -1.2115 -1.5249
C -2.8168 -0.4107 0.6314
F -4.1278 -0.5844 0.9786
H 3.1489 0.1248 -1.7860
H 3.9014 0.7654 -0.2226
H 1.2241 -0.1089 1.8525
H 2.5321 1.0797 1.7313
H 0.8618 1.5284 1.3475
H 0.8397 -0.4182 -1.9654
H -2.1864 -1.0251 1.2703
H -2.5393 0.6323 0.7676

18
C=C(C)/C=N/OC(=O)CF conformer 2, 0.57 kcal/mol
C 2.6404 -1.7405 -0.7306
C 1.9480 -0.6147 -0.5106
C 2.5414 0.7563 -0.6033
C 0.5372 -0.7345 -0.1620
N -0.1448 0.3266 0.0499
O -1.4739 -0.0619 0.3656
C -2.2707 1.0016 0.6090
O -1.9605 2.1544 0.5807
C -3.6818 0.5635 0.9402
F -3.8491 -0.7981 0.9344
H 2.1694 -2.7107 -0.6518
H 3.6877 -1.7113 -0.9937
H 2.0142 1.3521 -1.3469
H 3.5934 0.6977 -0.8712
H 2.4417 1.2809 0.3457
H 0.0841 -1.7195 -0.0880
H -4.3496 1.0086 0.2048
H -3.9270 0.9497 1.9278

18
C=C(C)/C=N/OC(=O)CF conformer 3, 0.77 kcal/mol
C 2.5094 -2.0238 -0.3850
C 1.2654 -1.6818 -0.0231
C 0.2832 -2.6396 0.5749
C 0.8475 -0.2993 -0.2221
N -0.3391 0.0467 0.1061
O -0.5019 1.4234 -0.1834
C -1.7443 1.8837 0.1464
O -2.6300 1.2576 0.6298
C -1.7773 3.3516 -0.2252
F -2.9987 3.8802 0.0771
H 3.1877 -1.2977 -0.8116
H 2.8706 -3.0340 -0.2591
H -0.0370 -2.2945 1.5569
H 0.7254 -3.6283 0.6686
H -0.6132 -2.7034 -0.0401
H 1.5470 0.4165 -0.6456
H -1.0048 3.8840 0.3284
H -1.5898 3.4587 -1.2929

18
C=C(C)/C=N/OC(=O)CF conformer 4, 2.27 kcal/mol
C 0.3250 -2.9845 -0.9151
C 0.0966 -1.8487 -0.2423
C -0.1537 -1.7955 1.2326
C 0.0992 -0.5957 -0.9874
N -0.1302 0.4999 -0.3709
O -0.0936 1.5670 -1.3022
C -0.2089 2.7889 -0.7165
O -0.3848 3.7451 -1.4133
C -0.0982 2.8686 0.7944
F 1.1165 2.3723 1.2157
H 0.5064 -2.9762 -1.9809
H 0.3363 -3.9403 -0.4118
H 0.5893 -1.1676 1.7229
H -0.1170 -2.7938 1.6610
H -1.1282 -1.3554 1.4409
H 0.2958 -0.6030 -2.0557
H -0.8938 2.2991 1.2687
H -0.1570 3.9197 1.0601

C=C(C)/C=N\OC(=O)CF

conformer  shape                                                                     relative energy (kcal/mol)
1          C1-C2-C4-N5 180°; C4-N5-O6-C7 179°; N5-O6-C7-O8 -180°; O6-C7-C9-F10 180°  0.00
2          C1-C2-C4-N5 -180°; C4-N5-O6-C7 -180°; N5-O6-C7-O8 0°; O6-C7-C9-F10 -1°    0.80
3          C1-C2-C4-N5 179°; C4-N5-O6-C7 -180°; N5-O6-C7-O8 0°; O6-C7-C9-F10 180°    1.72
4          C1-C2-C4-N5 -180°; C4-N5-O6-C7 175°; N5-O6-C7-O8 169°; O6-C7-C9-F10 -60°  2.55

18
C=C(C)/C=N\OC(=O)CF conformer 1, 0.00 kcal/mol
C -1.7394 2.0764 1.5124
C -1.2128 1.1807 0.6621
C -1.9353 0.7686 -0.5873
C 0.0987 0.6492 1.0476
N 0.8889 -0.2015 0.5071
O 0.3709 -0.7179 -0.7025
C 1.2225 -1.6154 -1.2850
O 0.9020 -2.1202 -2.3146
C 2.5205 -1.8877 -0.5511
F 3.2390 -2.8040 -1.2685
H -2.7034 2.5256 1.3221
H -1.2184 2.3744 2.4117
H -2.1291 -0.3013 -0.5973
H -2.8816 1.3014 -0.6476
H -1.3469 0.9893 -1.4746
H 0.5108 1.0337 1.9740
H 3.0964 -0.9706 -0.4511
H 2.3174 -2.2807 0.4423

18
C=C(C)/C=N\OC(=O)CF conformer 2, 0.80 kcal/mol
C 0.1326 0.2951 3.1410
C 0.0478 0.1748 1.8068
C -1.2418 0.4239 1.0803
C 1.2922 -0.2165 1.1331
N 1.6061 -0.4234 -0.0916
O 0.4866 -0.2176 -0.9422
C 0.7935 -0.4350 -2.2400
O 1.8505 -0.7585 -2.6898
C -0.4145 -0.2106 -3.1251
F -1.5465 0.1338 -2.4270
H -0.7272 0.5773 3.7313
H 1.0610 0.1148 3.6649
H -1.5624 -0.4575 0.5299
H -1.1389 1.2243 0.3517
H -2.0133 0.6940 1.7980
H 2.1478 -0.3741 1.7809
H -0.6009 -1.1306 -3.6756
H -0.1727 0.5857 -3.8266

18
C=C(C)/C=N\OC(=O)CF conformer 3, 1.72 kcal/mol
C -2.7283 -1.4650 -0.6410
C -1.5599 -0.8514 -0.3972
C -0.3648 -1.0791 -1.2767
C -1.5443 0.0377 0.7708
N -0.6434 0.7676 1.3150
O 0.5879 0.6789 0.6199
C 1.5583 1.4503 1.1959
O 1.4499 2.1318 2.1615
C 2.8079 1.2657 0.3598
F 3.8285 2.0120 0.8729
H -2.8404 -2.1402 -1.4770
H -3.5911 -1.3041 -0.0100
H 0.4652 -1.4964 -0.7109
H -0.0178 -0.1473 -1.7176
H -0.6286 -1.7694 -2.0750
H -2.4804 0.1149 1.3129
H 2.6088 1.5802 -0.6644
H 3.0923 0.2139 0.3612

18
C=C(C)/C=N\OC(=O)CF conformer 4, 2.55 kcal/mol
C 0.3700 2.6223 1.5964
C 0.2800 1.3565 1.1581
C 0.3022 0.1960 2.1097
C 0.1643 1.2036 -0.2965
N 0.0592 0.1850 -1.0647
O 0.0803 -1.0294 -0.3345
C -0.1317 -2.1208 -1.1172
O 0.0572 -3.2048 -0.6464
C -0.6132 -1.8999 -2.5383
F -1.8199 -1.2349 -2.5307
H 0.4582 2.8420 2.6505
H 0.3556 3.4585 0.9113
H 1.1360 -0.4693 1.8993
H 0.3921 0.5669 3.1284
H -0.6040 -0.3995 2.0282
H 0.1646 2.1241 -0.8695
H 0.1070 -1.3151 -3.1046
H -0.7581 -2.8814 -2.9796

COc1ccc(CNC(=O)CC(C)(C)C)cc1

conformer  shape                                                                                       relative energy (kcal/mol)
1          C1-O2-C3-C4 0°; C5-C6-C7-N8 86°; C6-C7-N8-C9 -80°; C7-N8-C9-O10 -15°; N8-C9-C11-C12 -99°    0.00
2          C1-O2-C3-C4 -179°; C5-C6-C7-N8 95°; C6-C7-N8-C9 82°; C7-N8-C9-O10 12°; N8-C9-C11-C12 101°   0.00
3          C1-O2-C3-C4 0°; C5-C6-C7-N8 99°; C6-C7-N8-C9 85°; C7-N8-C9-O10 11°; N8-C9-C11-C12 101°      0.10
4          C1-O2-C3-C4 179°; C5-C6-C7-N8 100°; C6-C7-N8-C9 87°; C7-N8-C9-O10 10°; N8-C9-C11-C12 -174°  1.72

CC(=O)NCC(=O)COC(C)=O

conformer  shape                                                                                      relative energy (kcal/mol)
1          C1-C2-N4-C5 178°; C2-N4-C5-C6 -170°; N4-C5-C6-O7 -5°; C5-C6-C8-O9 166°; C6-C8-O9-C10 -69°  0.00
2          C1-C2-N4-C5 -178°; C2-N4-C5-C6 -180°; N4-C5-C6-O7 -3°; C5-C6-C8-O9 2°; C6-C8-O9-C10 83°    0.16
3          C1-C2-N4-C5 -170°; C2-N4-C5-C6 68°; N4-C5-C6-O7 25°; C5-C6-C8-O9 -161°; C6-C8-O9-C10 67°   0.46
4          C1-C2-N4-C5 178°; C2-N4-C5-C6 90°; N4-C5-C6-O7 141°; C5-C6-C8-O9 174°; C6-C8-O9-C10 -71°   1.10
5          C1-C2-N4-C5 169°; C2-N4-C5-C6 -70°; N4-C5-C6-O7 -19°; C5-C6-C8-O9 12°; C6-C8-O9-C10 73°    1.17

CCC(=O)C[Si](C)(C)C

conformer  shape                                                   relative energy (kcal/mol)
1          C1-C2-C3-O4 -8°; C2-C3-C5-Si6 -101°; C3-C5-Si6-C7 172°  0.00
2          C1-C2-C3-O4 -98°; C2-C3-C5-Si6 99°; C3-C5-Si6-C7 66°    1.14
3          C1-C2-C3-O4 -1°; C2-C3-C5-Si6 -180°; C3-C5-Si6-C7 61°   2.18

C=C[C@@H](OC(=O)CCN)Oc1ccccc1

conformer  shape                                                                                      relative energy (kcal/mol)
1          C1-C2-C3-O4 107°; C2-C3-O4-C5 -90°; C3-O4-C5-O6 2°; O4-C5-C7-C8 124°; C5-C7-C8-N9 -60°     0.00
2          C1-C2-C3-O4 112°; C2-C3-O4-C5 -106°; C3-O4-C5-O6 0°; O4-C5-C7-C8 -174°; C5-C7-C8-N9 64°    0.11
3          C1-C2-C3-O4 10°; C2-C3-O4-C5 -112°; C3-O4-C5-O6 4°; O4-C5-C7-C8 172°; C5-C7-C8-N9 -63°     0.70
4          C1-C2-C3-O4 7°; C2-C3-O4-C5 -97°; C3-O4-C5-O6 4°; O4-C5-C7-C8 129°; C5-C7-C8-N9 -61°       0.95
5          C1-C2-C3-O4 -129°; C2-C3-O4-C5 -103°; C3-O4-C5-O6 -4°; O4-C5-C7-C8 -55°; C5-C7-C8-N9 -54°  1.05